# Deprotonation enthalpies of N#CSc1cccc(O)c1 (calculated, isolated molecules, 298.15 K, ±0.5 kcal/mol)

ion formed	atom	deprotonation enthalpy (kcal/mol)
N#CSc1cccc([O-])c1	O	335.3